# Computed deprotonation enthalpies of COC(=O)C1CC2CCCC1C2 (isolated molecules, 298.15 K, machine-learned potential, ±0.5 kcal/mol)

| ion formed | atom | deprotonation enthalpy (kcal/mol) |
| --- | --- | --- |
| COC(=O)[C-]1CC2CCCC1C2 | C | 370.7 |